Computed conformers (isolated molecules, atoms numbered as in the SMILES, hydrogens last, machine-learned potential, ±0.4 kJ/mol):

**Br[C@H]1CCc2cn(/C=C\CCC[C@@H]3CCCCN3)nc2C1**

| conformer | shape | ΔE (kJ/mol) |
| --- | --- | --- |
| 1 | C6-N7-C8-C9 -177°; C8-C9-C10-C11 -82°; C9-C10-C11-C12 -61°; C10-C11-C12-C13 -177°; C11-C12-C13-C14 -67°; C12 on C13 equatorial | 0.00 |
| 2 | C6-N7-C8-C9 -170°; C8-C9-C10-C11 -109°; C9-C10-C11-C12 70°; C10-C11-C12-C13 -171°; C11-C12-C13-C14 -63°; C12 on C13 equatorial | 0.13 |
| 3 | C6-N7-C8-C9 35°; C8-C9-C10-C11 133°; C9-C10-C11-C12 -70°; C10-C11-C12-C13 165°; C11-C12-C13-C14 55°; C12 on C13 equatorial | 3.22 |
| 4 | C6-N7-C8-C9 35°; C8-C9-C10-C11 -120°; C9-C10-C11-C12 69°; C10-C11-C12-C13 -177°; C11-C12-C13-C14 -172°; C12 on C13 equatorial | 3.69 |
| 5 | C6-N7-C8-C9 -172°; C8-C9-C10-C11 -89°; C9-C10-C11-C12 -171°; C10-C11-C12-C13 -56°; C11-C12-C13-C14 -56°; C12 on C13 axial | 5.83 |

**Br[C@H]1CCc2cncnc21**

| conformer | shape | ΔE (kJ/mol) |
| --- | --- | --- |
| 1 | differs in other angles | 0.00 |
| 2 | differs in other angles | 7.18 |